## Conformers (computed, isolated molecules, atoms numbered as in the SMILES, hydrogens last, ±0.1 kcal/mol)

### C1CC[C@H]2[C@H](C1)CCC[C@H]1SCSC[C@@H]21

{"conformer": "1", "shape": "differs in other angles", "energy_above_the_lowest_kcal_per_mol": 0.00}
{"conformer": "2", "shape": "differs in other angles", "energy_above_the_lowest_kcal_per_mol": 2.34}
{"conformer": "3", "shape": "differs in other angles", "energy_above_the_lowest_kcal_per_mol": 4.45}
{"conformer": "4", "shape": "differs in other angles", "energy_above_the_lowest_kcal_per_mol": 4.76}
{"conformer": "5", "shape": "differs in other angles", "energy_above_the_lowest_kcal_per_mol": 7.62}

### C1CC[C@H]2[C@H](C1)CCC[C@@H]1SCSC[C@@H]21

{"conformer": "1", "shape": "differs in other angles", "energy_above_the_lowest_kcal_per_mol": 0.00}
{"conformer": "2", "shape": "differs in other angles", "energy_above_the_lowest_kcal_per_mol": 1.65}
{"conformer": "3", "shape": "differs in other angles", "energy_above_the_lowest_kcal_per_mol": 3.15}
{"conformer": "4", "shape": "differs in other angles", "energy_above_the_lowest_kcal_per_mol": 3.93}
{"conformer": "5", "shape": "differs in other angles", "energy_above_the_lowest_kcal_per_mol": 5.87}

### C1CC[C@H]2[C@@H](C1)CCC[C@H]1SCSC[C@H]21

{"conformer": "1", "shape": "C15 on C4 equatorial; C7 on C5 axial; C9 on C10 equatorial; C4 on C15 equatorial", "energy_above_the_lowest_kcal_per_mol": 0.00}
{"conformer": "2", "shape": "differs in other angles", "energy_above_the_lowest_kcal_per_mol": 0.03}
{"conformer": "3", "shape": "differs in other angles", "energy_above_the_lowest_kcal_per_mol": 4.69}
{"conformer": "4", "shape": "differs in other angles", "energy_above_the_lowest_kcal_per_mol": 4.96}
{"conformer": "5", "shape": "differs in other angles", "energy_above_the_lowest_kcal_per_mol": 5.64}

### C1CC[C@H]2[C@@H](C1)CCC[C@H]1SCSC[C@@H]21

{"conformer": "1", "shape": "C15 on C4 axial; C7 on C5 equatorial; C9 on C10 axial; C4 on C15 equatorial", "energy_above_the_lowest_kcal_per_mol": 0.00}
{"conformer": "2", "shape": "differs in other angles", "energy_above_the_lowest_kcal_per_mol": 0.01}
{"conformer": "3", "shape": "differs in other angles", "energy_above_the_lowest_kcal_per_mol": 4.18}
{"conformer": "4", "shape": "differs in other angles", "energy_above_the_lowest_kcal_per_mol": 4.19}
{"conformer": "5", "shape": "differs in other angles", "energy_above_the_lowest_kcal_per_mol": 5.93}

### C1CC[C@H]2[C@H](C1)CCC[C@H]2NC[C@H]1C[C@H]2CCC[C@@H]12

{"conformer": "1", "shape": "C9-C10-N11-C12 -88°; C10-N11-C12-C13 -82°; N11-C12-C13-C14 -171°; C10 on C4 equatorial; C7 on C5 equatorial; C3 on C4 equatorial; C6 on C5 equatorial; N11 on C10 axial", "energy_above_the_lowest_kcal_per_mol": 0.00}
{"conformer": "2", "shape": "C9-C10-N11-C12 -65°; C10-N11-C12-C13 -69°; N11-C12-C13-C14 87°; C10 on C4 equatorial; C7 on C5 equatorial; C3 on C4 equatorial; C6 on C5 equatorial; N11 on C10 axial", "energy_above_the_lowest_kcal_per_mol": 0.99}
{"conformer": "3", "shape": "C9-C10-N11-C12 -133°; C10-N11-C12-C13 -178°; N11-C12-C13-C14 -38°; C10 on C4 equatorial; C7 on C5 equatorial; C3 on C4 equatorial; C6 on C5 equatorial; N11 on C10 axial", "energy_above_the_lowest_kcal_per_mol": 1.11}

### C1CC[C@H]2[C@H](C1)CCC[C@H]2NC[C@@H]1C[C@@H]2CCC[C@@H]21

{"conformer": "1", "shape": "C9-C10-N11-C12 -69°; C10-N11-C12-C13 -164°; N11-C12-C13-C14 170°; C10 on C4 equatorial; C7 on C5 equatorial; C3 on C4 equatorial; C6 on C5 equatorial; N11 on C10 axial", "energy_above_the_lowest_kcal_per_mol": 0.00}
{"conformer": "2", "shape": "C9-C10-N11-C12 -70°; C10-N11-C12-C13 -174°; N11-C12-C13-C14 -68°; C10 on C4 equatorial; C7 on C5 equatorial; C3 on C4 equatorial; C6 on C5 equatorial; N11 on C10 axial", "energy_above_the_lowest_kcal_per_mol": 1.01}
{"conformer": "3", "shape": "C9-C10-N11-C12 -73°; C10-N11-C12-C13 -66°; N11-C12-C13-C14 -172°; C10 on C4 equatorial; C7 on C5 equatorial; C3 on C4 equatorial; C6 on C5 equatorial; N11 on C10 axial", "energy_above_the_lowest_kcal_per_mol": 1.81}
{"conformer": "4", "shape": "C9-C10-N11-C12 -128°; C10-N11-C12-C13 79°; N11-C12-C13-C14 -77°; C10 on C4 equatorial; C7 on C5 equatorial; C3 on C4 equatorial; C6 on C5 equatorial; N11 on C10 axial", "energy_above_the_lowest_kcal_per_mol": 3.43}